## Reaction enthalpies from bond strengths, computed (gas phase, 298.15 K, bond dissociation enthalpies in kcal/mol, ±0.6 kcal/mol)

CC#Cc1cc(=O)c2ccccc2o1 + S (hydrogen sulfide) → CS (methanethiol) + C#Cc1cc(=O)c2ccccc2o1; broken C-C in CC#Cc1cc(=O)c2ccccc2o1 126.4, S-H in S (hydrogen sulfide) 90.9; formed C-S in CS (methanethiol) 74.4, C-H in C#Cc1cc(=O)c2ccccc2o1 132.4; ΔH 217.3 - 206.8 = 10.5 kcal/mol